Bond strengths, computed (gas phase, 298.15 K, some bonds left out, machine-learned potential, ±2 kJ/mol):

C#CCOC(=O)C(N)C(F)(F)F:

bond: radicals formed; bond dissociation enthalpy (kJ/mol)
- C-H: [C]#CCOC(=O)C(N)C(F)(F)F + hydrogen atom ([H]); 560.7
- C-F: C#CCOC(=O)C(N)[C](F)F + fluorine atom ([F]); 530.5
- C-C: [C]#C + [CH2]OC(=O)C(N)C(F)(F)F; 507.6
- N-H: C#CCOC(=O)C([NH])C(F)(F)F + hydrogen atom ([H]); 438.0
- C-O: C#CC[O] + NC([C]=O)C(F)(F)F; 420.1
- C-H: C#C[CH]OC(=O)C(N)C(F)(F)F + hydrogen atom ([H]); 369.0
- C-N: C#CCOC(=O)[CH]C(F)(F)F + amino radical ([NH2]); 358.5
- C-H: C#CCOC(=O)[C](N)C(F)(F)F + hydrogen atom ([H]); 348.5
- C-C: C#CCO[C]=O + N[CH]C(F)(F)F; 344.8
- C-C: C#CCOC(=O)[CH]N + F[C](F)F; 322.2
- C-O: C#C[CH2] + NC(C([O])=O)C(F)(F)F; 319.9

C#CCOC(=O)C(N)C1CC1:

- C-H: [C]#CCOC(=O)C(N)C1CC1 + hydrogen atom ([H]); 560.0
- C-C: [C]#C + [CH2]OC(=O)C(N)C1CC1; 506.6
- C-H: C#CCOC(=O)C(N)C1[CH]C1 + hydrogen atom ([H]); 454.9
- C-H: C#CCOC(=O)C(N)[C]1CC1 + hydrogen atom ([H]); 449.0
- N-H: C#CCOC(=O)C([NH])C1CC1 + hydrogen atom ([H]); 422.9
- C-O: C#CC[O] + NC([C]=O)C1CC1; 416.9
- C-H: C#C[CH]OC(=O)C(N)C1CC1 + hydrogen atom ([H]); 366.5
- C-C: C#CCO[C]=O + N[CH]C1CC1; 359.3
- C-C: C#CCOC(=O)[CH]N + [CH]1CC1; 332.7
- C-H: C#CCOC(=O)[C](N)C1CC1 + hydrogen atom ([H]); 326.0
- C-N: C#CCOC(=O)[CH]C1CC1 + amino radical ([NH2]); 321.2

C#CCOC(=O)C(N)C=O:

- C-H: [C]#CCOC(=O)C(N)C=O + hydrogen atom ([H]); 560.4
- C-C: [C]#C + [CH2]OC(=O)C(N)C=O; 508.3
- N-H: C#CCOC(=O)C([NH])C=O + hydrogen atom ([H]); 430.0
- C-O: C#CC[O] + NC([C]=O)C=O; 419.3
- C-H: C#CCOC(=O)C(N)[C]=O + hydrogen atom ([H]); 379.3
- C-H: C#C[CH]OC(=O)C(N)C=O + hydrogen atom ([H]); 368.5
- C-N: C#CCOC(=O)[CH]C=O + amino radical ([NH2]); 326.0
- C-H: C#CCOC(=O)[C](N)C=O + hydrogen atom ([H]); 286.6
- C-C: C#CCO[C]=O + N[CH]C=O; 282.1
- C-C: C#CCOC(=O)[CH]N + formyl radical ([CH]=O); 263.4

C#CCOC(=O)C(N)CN:

- C-H: [C]#CCOC(=O)C(N)CN + hydrogen atom ([H]); 559.3
- C-C: [C]#C + [CH2]OC(=O)C(N)CN; 507.1
- N-H: C#CCOC(=O)C([NH])CN + hydrogen atom ([H]); 425.5
- N-H: C#CCOC(=O)C(N)C[NH] + hydrogen atom ([H]); 420.7
- C-O: C#CC[O] + NCC(N)[C]=O; 413.8
- C-H: C#CCOC(=O)C(N)[CH]N + hydrogen atom ([H]); 381.3
- C-H: C#C[CH]OC(=O)C(N)CN + hydrogen atom ([H]); 366.0
- C-N: C#CCOC(=O)C([CH2])N + amino radical ([NH2]); 365.8
- C-C: C#CCO[C]=O + N[CH]CN; 359.9
- C-N: C#CCOC(=O)[CH]CN + amino radical ([NH2]); 341.2
- C-H: C#CCOC(=O)[C](N)CN + hydrogen atom ([H]); 327.7
- C-C: C#CCOC(=O)[CH]N + [CH2]N; 270.5

C#CCOC(=O)C(N)CO:

- C-H: [C]#CCOC(=O)C(N)CO + hydrogen atom ([H]); 560.6
- C-C: [C]#C + [CH2]OC(=O)C(N)CO; 507.1
- O-H: C#CCOC(=O)C(N)C[O] + hydrogen atom ([H]); 451.3
- N-H: C#CCOC(=O)C([NH])CO + hydrogen atom ([H]); 428.3
- C-O: C#CC[O] + NC([C]=O)CO; 419.3
- C-O: C#CCOC(=O)C([CH2])N + hydroxyl radical ([OH]); 405.8
- C-H: C#CCOC(=O)C(N)[CH]O + hydrogen atom ([H]); 393.9
- C-C: C#CCO[C]=O + N[CH]CO; 369.1
- C-H: C#C[CH]OC(=O)C(N)CO + hydrogen atom ([H]); 367.2
- C-N: C#CCOC(=O)[CH]CO + amino radical ([NH2]); 345.7
- C-H: C#CCOC(=O)[C](N)CO + hydrogen atom ([H]); 340.3
- C-C: C#CCOC(=O)[CH]N + [CH2]O; 292.6

C#CCOC(=O)C(N)Cc1ccccc1:

- C-H: [C]#CCOC(=O)C(N)Cc1ccccc1 + hydrogen atom ([H]); 559.9
- C-C: [C]#C + [CH2]OC(=O)C(N)Cc1ccccc1; 511.0
- C-H: C#CCOC(=O)C(N)Cc1cc[c]cc1 + hydrogen atom ([H]); 472.4
- C-H: C#CCOC(=O)C(N)Cc1[c]cccc1 + hydrogen atom ([H]); 471.2
- C-H: C#CCOC(=O)C(N)Cc1c[c]ccc1 + hydrogen atom ([H]); 471.0
- C-C: C#CCOC(=O)C([CH2])N + phenyl radical ([c]1ccccc1); 438.2
- N-H: C#CCOC(=O)C([NH])Cc1ccccc1 + hydrogen atom ([H]); 423.5
- C-O: C#CC[O] + NC([C]=O)Cc1ccccc1; 417.4
- C-H: C#CCOC(=O)C(N)[CH]c1ccccc1 + hydrogen atom ([H]); 379.7
- C-C: C#CCO[C]=O + N[CH]Cc1ccccc1; 366.2
- C-H: C#C[CH]OC(=O)C(N)Cc1ccccc1 + hydrogen atom ([H]); 366.2
- C-N: C#CCOC(=O)[CH]Cc1ccccc1 + amino radical ([NH2]); 340.6
- C-H: C#CCOC(=O)[C](N)Cc1ccccc1 + hydrogen atom ([H]); 333.4
- C-C: C#CCOC(=O)[CH]N + benzyl radical ([CH2]c1ccccc1); 251.1

C#CCOC(=O)C(N)F:

- C-H: [C]#CCOC(=O)C(N)F + hydrogen atom ([H]); 560.6
- C-C: [C]#C + [CH2]OC(=O)C(N)F; 507.5
- N-H: C#CCOC(=O)C([NH])F + hydrogen atom ([H]); 444.9
- C-O: C#CC[O] + NC(F)[C]=O; 419.5
- C-F: C#CCOC(=O)[CH]N + fluorine atom ([F]); 408.2
- C-C: C#CCO[C]=O + N[CH]F; 376.9
- C-N: C#CCOC(=O)[CH]F + amino radical ([NH2]); 371.4
- C-H: C#CCOC(=O)[C](N)F + hydrogen atom ([H]); 369.2
- C-H: C#C[CH]OC(=O)C(N)F + hydrogen atom ([H]); 368.6
- C-O: C#C[CH2] + NC(F)C([O])=O; 322.2

C#CCOC(=O)C(N)N(C)C:

- C-H: [C]#CCOC(=O)C(N)N(C)C + hydrogen atom ([H]); 560.2
- C-C: [C]#C + [CH2]OC(=O)C(N)N(C)C; 507.4
- N-H: C#CCOC(=O)C([NH])N(C)C + hydrogen atom ([H]); 430.6
- C-O: C#CC[O] + CN(C)C(N)[C]=O; 416.1
- C-H: C#CCOC(=O)C(N)N([CH2])C + hydrogen atom ([H]); 398.4
- C-H: C#C[CH]OC(=O)C(N)N(C)C + hydrogen atom ([H]); 366.7
- C-C: C#CCO[C]=O + CN(C)[CH]N; 357.0
- C-N: C#CCOC(=O)C(N)[N]C + methyl radical ([CH3]); 334.8
- C-H: C#CCOC(=O)[C](N)N(C)C + hydrogen atom ([H]); 330.8
- C-N: C#CCOC(=O)[CH]N(C)C + amino radical ([NH2]); 292.9
- C-N: C#CCOC(=O)[CH]N + C[N]C; 258.9